# Enthalpies of isomers, computed (isolated molecules, 298.15 K)

## C11H20O3 (±1 kJ/mol)

| isomer | enthalpy above the lowest of these (kJ/mol) |
| --- | --- |
| COC(=O)[C@@H]1C[C@@H](O)CC[C@H]1C(C)C | 0.0 |
| COC(=O)[C@@H]1C[C@H](O)CC[C@H]1C(C)C | 1.3 |
| COC(=O)[C@@H]1C[C@H](O)CC[C@@H]1C(C)C | 4.7 |
| COC(=O)[C@@H]1C[C@@H](O)CC[C@@H]1C(C)C | 7.0 |

## C7H10BrF3S (±2 kJ/mol)

| isomer | enthalpy above the lowest of these (kJ/mol) |
| --- | --- |
| FC(F)(F)[C@@H]1CC[C@H](Br)[C@H](S)C1 | 0.0 |
| CS[C@@H]1CCC[C@@]1(Br)C(F)(F)F | 56.3 |